Calculated reaction enthalpies from bond strengths (isolated molecules, 298.15 K, bond dissociation enthalpies in kJ/mol, ±2 kJ/mol)

O=C(O)C(CO)CC1CO1 + OO -> O=C(O)C(CC1CO1)C(O)O + O; broken C-H in O=C(O)C(CO)CC1CO1 405.5, O-O in OO 209.5; formed C-O in O=C(O)C(CC1CO1)C(O)O 419.3, H-O in O 496.4; ΔH 615.0 - 915.7 = -300.7 kJ/mol